Geometry and vibrations (calculated, gas phase, Å, at the energy minimum)

C=C(C)/C=C/C=C/C=C\CF, C10H13F:

24
C=C(C)/C=C/C=C/C=C\CF
C 2.07 -2.55 -2.49
C -3.07 2.91 1.66
H -3.71 2.98 0.79
C 0.76 -1.02 -1.02
H 0.10 0.41 1.16
H 2.99 -2.50 -0.54
H -3.34 3.49 2.53
C -1.07 2.03 2.84
C 3.18 -2.86 -1.55
H 1.43 -1.14 -0.18
H -2.32 1.49 -0.39
H -0.06 2.34 2.59
C -0.59 0.54 0.33
H -1.43 2.66 3.65
F 3.36 -4.24 -1.47
C -1.97 2.13 1.65
H -0.97 -0.05 -1.72
H 2.15 -3.03 -3.46
C -1.64 1.37 0.45
H 0.30 -1.60 -3.04
C 1.03 -1.74 -2.24
H 4.12 -2.43 -1.90
C -0.29 -0.19 -0.88
H -1.02 1.00 3.20

Vibrational wavenumbers, cm⁻¹: 32, 44, 63, 81, 138, 164, 212, 231, 241, 248, 328, 368, 400, 470, 500, 530, 569, 646, 706, 757, 853, 858, 895, 909, 949, 984, 995, 1000, 1022, 1025, 1041, 1060, 1068, 1153, 1184, 1232, 1259, 1284, 1321, 1322, 1334, 1354, 1394, 1415, 1445, 1459, 1490, 1506, 1515, 1621, 1664, 1670, 1691, 3036, 3056, 3099, 3120, 3134, 3141, 3143, 3147, 3151, 3162, 3168, 3181, 3238
Zero-point energy: 5.485 eV
Entropy at 298.15 K (vibrations below 60 cm^-1 counted as 60): 464.3 J/(mol K)
Rotational constants (GHz): 3.571, 0.277, 0.260

C=C(C)/C=C/C=C\C=C/CF, C10H13F:

24
C=C(C)/C=C/C=C\C=C/CF
C -0.45 2.06 -0.71
C 0.81 -1.89 0.77
C 0.02 4.50 -1.16
H 1.63 2.46 -0.21
H -1.89 -4.03 0.52
C -0.83 3.27 -1.13
H -1.99 -2.33 0.98
H -1.85 3.42 -1.46
H 2.24 0.32 0.56
H 1.08 4.28 -1.04
H -0.66 -0.62 -0.03
H -0.29 5.22 -0.40
C 0.37 -0.70 0.30
H -0.02 -5.14 1.42
C -1.42 -3.06 0.41
C 0.87 1.69 -0.22
H 1.84 -1.97 1.10
F -0.14 5.12 -2.40
C 0.56 -4.23 1.34
H -1.49 -2.77 -0.64
C 0.01 -3.10 0.86
H -1.20 1.28 -0.73
H 1.59 -4.25 1.67
C 1.22 0.46 0.22

Vibrational wavenumbers, cm⁻¹: 28, 44, 54, 68, 149, 168, 202, 216, 216, 282, 333, 385, 424, 477, 512, 544, 573, 693, 708, 753, 814, 864, 880, 910, 959, 970, 996, 1002, 1006, 1011, 1040, 1050, 1068, 1104, 1177, 1246, 1267, 1278, 1301, 1331, 1352, 1380, 1413, 1421, 1446, 1482, 1491, 1506, 1513, 1608, 1659, 1672, 1688, 3036, 3056, 3098, 3123, 3134, 3143, 3147, 3154, 3167, 3182, 3186, 3195, 3239
Zero-point energy: 5.492 eV
Entropy at 298.15 K (vibrations below 60 cm^-1 counted as 60): 464.0 J/(mol K)
Rotational constants (GHz): 4.007, 0.292, 0.276